Conformers (calculated, isolated molecules, atoms numbered as in the SMILES, hydrogens last, ±0.4 kJ/mol):

CC[C@](N)(O)C1CC1:

conformer,shape,ΔE (kJ/mol)
1,C1-C2-C3-N4 175°; C2-C3-N4-H14 42°; C2-C3-O5-H16 84°; C2-C3-C6-C7 165°,0.00
2,C1-C2-C3-N4 59°; C2-C3-N4-H14 163°; C2-C3-O5-H16 84°; C2-C3-C6-C7 160°,1.30
3,C1-C2-C3-N4 59°; C2-C3-N4-H14 -68°; C2-C3-O5-H16 -172°; C2-C3-C6-C7 -97°,3.78
4,C1-C2-C3-N4 -176°; C2-C3-N4-H14 -164°; C2-C3-O5-H16 58°; C2-C3-C6-C7 -71°,4.52
5,C1-C2-C3-N4 178°; C2-C3-N4-H14 173°; C2-C3-O5-H16 73°; C2-C3-C6-C7 -76°,6.89

CC[C@](N)(O)CC(=O)O:

conformer,shape,ΔE (kJ/mol)
1,C1-C2-C3-N4 -180°; C2-C3-N4-H15 -173°; C2-C3-O5-H17 180°; C2-C3-C6-C7 180°; C3-C6-C7-O8 -14°; hydrogen bond O5-H···O8 2.12 Å,0.00
2,C1-C2-C3-N4 -65°; C2-C3-N4-H15 -58°; C2-C3-O5-H17 -68°; C2-C3-C6-C7 62°; C3-C6-C7-O8 24°; hydrogen bond O5-H···O8 2.03 Å,2.58
3,C1-C2-C3-N4 60°; C2-C3-N4-H15 -59°; C2-C3-O5-H17 -69°; C2-C3-C6-C7 66°; C3-C6-C7-O8 22°; hydrogen bond O5-H···O8 1.99 Å,2.94
4,C1-C2-C3-N4 -177°; C2-C3-N4-H15 -47°; C2-C3-O5-H17 -64°; C2-C3-C6-C7 -54°; C3-C6-C7-O8 135°; hydrogen bond O9-H···N4 1.83 Å,6.86
5,C1-C2-C3-N4 179°; C2-C3-N4-H15 70°; C2-C3-O5-H17 160°; C2-C3-C6-C7 -60°; C3-C6-C7-O8 -26°; hydrogen bond N4-H···O8 2.20 Å,8.37